# Calculated vibrations (gas phase, harmonic)

## C[C@H]1NCC[C@H]2CC[C@@H]21, C8H15N

Harmonic vibrations (cm^-1): 148, 197, 228, 237, 255, 330, 406, 431, 448, 493, 547, 627, 745, 785, 817, 872, 885, 909, 928, 961, 981, 990, 1041, 1055, 1069, 1128, 1148, 1164, 1170, 1199, 1210, 1225, 1237, 1260, 1271, 1280, 1296, 1328, 1342, 1363, 1379, 1411, 1416, 1426, 1480, 1488, 1491, 1495, 1503, 1508, 1512, 2981, 2994, 3015, 3023, 3026, 3029, 3058, 3059, 3074, 3090, 3102, 3116, 3126, 3127, 3494
Zero-point energy: 6.040 eV
Entropy at 298.15 K (vibrations below 60 cm^-1 counted as 60): 366.0 J/(mol K)
Rotational constants (GHz): 2.158, 1.693, 1.026

## N#Cc1ccc(C=C=CCl)cc1, C10H6ClN

Harmonic vibrations (cm^-1): 33, 46, 91, 125, 167, 189, 298, 304, 369, 406, 463, 494, 544, 554, 581, 654, 718, 734, 766, 778, 845, 850, 856, 894, 978, 993, 1039, 1106, 1132, 1196, 1223, 1225, 1258, 1309, 1335, 1405, 1457, 1548, 1610, 1657, 2006, 2280, 3148, 3188, 3191, 3207, 3212, 3214
Zero-point energy: 3.451 eV
Entropy at 298.15 K (vibrations below 60 cm^-1 counted as 60): 434.9 J/(mol K)
Rotational constants (GHz): 2.565, 0.296, 0.272

## COB(O)[C@]1(S(C)(=O)=O)CCNC[C@H]1[P@](C)CCO, C10H23BNO5PS

Harmonic vibrations (cm^-1): 39, 46, 56, 73, 80, 89, 103, 117, 138, 157, 158, 166, 177, 192, 194, 214, 240, 254, 267, 278, 286, 294, 308, 319, 323, 350, 368, 411, 442, 472, 489, 498, 527, 556, 580, 635, 668, 676, 709, 712, 739, 772, 801, 814, 870, 894, 900, 905, 923, 944, 953, 968, 975, 996, 1008, 1016, 1060, 1086, 1091, 1108, 1126, 1140, 1160, 1169, 1176, 1190, 1210, 1216, 1229, 1235, 1251, 1296, 1306, 1314, 1318, 1331, 1336, 1353, 1359, 1383, 1394, 1414, 1424, 1428, 1446, 1462, 1466, 1479, 1481, 1481, 1486, 1506, 1509, 1511, 1515, 1521, 1532, 2938, 3014, 3026, 3028, 3032, 3042, 3049, 3053, 3061, 3089, 3099, 3104, 3108, 3114, 3118, 3132, 3147, 3156, 3166, 3184, 3533, 3762, 3819
Zero-point energy: 9.572 eV
Entropy at 298.15 K (vibrations below 60 cm^-1 counted as 60): 645.2 J/(mol K)
Rotational constants (GHz): 0.489, 0.250, 0.203

## COC(=O)CC(S)=C=O, C5H6O3S

Harmonic vibrations (cm^-1): 36, 55, 108, 142, 151, 170, 259, 272, 346, 364, 402, 547, 577, 592, 701, 728, 902, 923, 962, 1034, 1128, 1186, 1209, 1220, 1238, 1354, 1406, 1450, 1480, 1497, 1509, 1798, 2188, 2657, 3054, 3068, 3102, 3152, 3184
Zero-point energy: 2.861 eV
Entropy at 298.15 K (vibrations below 60 cm^-1 counted as 60): 419.6 J/(mol K)
Rotational constants (GHz): 2.494, 0.743, 0.644